A distorted molecule: calculated positions (Å) and forces (eV/Å, ±0.009); atoms in the order of the SMILES, hydrogens last

# COC/N=C\CCO

Energy above the relaxed shape: 5.354 eV

{"atoms": ["C", "O", "C", "N", "C", "C", "C", "O", "H", "H", "H", "H", "H", "H", "H", "H", "H", "H", "H"],
 "positions": [[-1.45, 0.525, 1.655], [-0.509, 1.1, 1.018], [-0.745, 1.379, -0.375], [-1.114, 0.317, -0.949], [-0.415, -0.422, -1.528], [1.159, -0.369, -1.147], [1.535, -1.501, -0.256], [0.865, -1.485, 0.84], [-1.1, 0.263, 2.815], [-2.273, 1.327, 1.984], [-1.958, -0.251, 1.309], [-1.637, 2.246, -0.166], [0.087, 2.064, -0.652], [-0.544, -1.206, -2.249], [1.502, 0.546, -0.836], [1.741, -0.5, -2.041], [1.342, -2.555, -0.671], [2.685, -1.495, -0.117], [0.539, -0.324, 1.223]],
 "forces": [[-3.969, 2.826, 9.405], [5.978, 1.405, -2.417], [-0.816, 9.545, 6.517], [-8.655, -0.896, -2.283], [9.545, -3.968, -1.917], [-1.424, -2.208, -3.514], [3.328, -1.553, -3.09], [-4.169, 4.447, 7.044], [-0.429, 0.251, -3.006], [1.013, -1.3, -0.929], [-1.627, -3.563, -2.045], [1.523, -2.11, -1.313], [-0.069, -1.271, -0.503], [-1.367, -0.582, 0.01], [0.368, 2.116, 1.505], [0.176, -0.25, -0.944], [0.231, 1.424, -0.301], [-1.23, 0.211, -0.16], [1.592, -4.525, -2.061]]}